Electron affinities of radicals, calculated (gas phase, 298.15 K, machine-learned potential, ±2 kJ/mol)

radical: anion, electron affinity (kJ/mol)
CC(C)(C)C[N]C(=O)NCCc1ccccc1: CC(C)(C)C[N-]C(=O)NCCc1ccccc1, 255.6
CC(C)(C)CNC(=O)[N]CCc1ccccc1: CC(C)(C)CNC(=O)[N-]CCc1ccccc1, 249.7
COC(=O)[CH]C=Cc1cccc(O)c1: COC(=O)[CH-]C=Cc1cccc(O)c1, 193.1
COC(=O)CC=Cc1cccc([O])c1: COC(=O)CC=Cc1cccc([O-])c1, 233.3
[C]#CC1CCN(OC(C)=O)C1: [C-]#CC1CCN(OC(C)=O)C1, 307.2
C#CC1CCN(OC([CH2])=O)C1: C#CC1CCN(OC([CH2-])=O)C1, 187.8
[C]#CN1CCOC(c2ccccc2)C1: [C-]#CN1CCOC(c2ccccc2)C1, 214.1
[CH2]C(=O)NCC(O)CCC(N)=O: [CH2-]C(=O)NCC(O)CCC(N)=O, 228.7
CC(=O)NCC([O])CCC(N)=O: CC(=O)NCC([O-])CCC(N)=O, 268.8
CC(=O)NCC(O)C[CH]C(N)=O: CC(=O)NCC(O)C[CH-]C(N)=O, 218.7
CC(=O)NCC(O)CCC([NH])=O: CC(=O)NCC(O)CCC([NH-])=O, 347.8
N#C[CH]SCF: N#C[CH-]SCF, 206.0
C=CCOCC=C[NH]: C=CCOCC=C[NH-], 155.7
CCc1cc([N]C(C)=O)ccc1[N+](=O)[O-]: CCc1cc([N-]C(C)=O)ccc1[N+](=O)[O-], 321.1
[CH2]C(=O)Nc1ccc([N+](=O)[O-])c(CC)c1: [CH2-]C(=O)Nc1ccc([N+](=O)[O-])c(CC)c1, 238.0
CCOC(=O)[N]CS(C)(=O)=O: CCOC(=O)[N-]CS(C)(=O)=O, 341.2
CCOC(=O)N[CH]S(C)(=O)=O: CCOC(=O)N[CH-]S(C)(=O)=O, 191.6
[CH2]S(=O)(=O)CNC(=O)OCC: [CH2-]S(=O)(=O)CNC(=O)OCC, 241.4
CCC1CCCC([S])C1: CCC1CCCC([S-])C1, 204.3
C1CCC2SCC3CCC[N]C32CC1: C1CCC2SCC3CCC[N-]C32CC1, 116.0
C=Cc1cocc1[O]: C=Cc1cocc1[O-], 188.9